Calculated reaction enthalpies from bond strengths (isolated molecules, 298.15 K, bond dissociation enthalpies in kJ/mol, from a machine-learned potential, ±2 kJ/mol)

C=CNC(C=C)c1ccccc1 + CCl -> C + C=CNC(C=C)c1ccccc1Cl
Broken: H-C in C=CNC(C=C)c1ccccc1 471.4, C-Cl in CCl 349.7
Formed: H-C in C 438.0, C-Cl in C=CNC(C=C)c1ccccc1Cl 403.3
ΔH = 821.1 - 841.3 = -20.2 kJ/mol